# Geometry and vibrations of CC(=O)Oc1cc(N)nc(C=O)n1, C7H7N3O3, calculated (isolated molecules, Å, at the energy minimum)

Frequencies (harmonic, cm-1): 25, 58, 82, 96, 115, 184, 200, 221, 260, 313, 318, 344, 421, 487, 518, 553, 577, 585, 616, 676, 733, 754, 778, 854, 904, 1001, 1002, 1017, 1033, 1067, 1072, 1118, 1202, 1242, 1305, 1365, 1410, 1419, 1457, 1480, 1486, 1503, 1608, 1630, 1661, 1783, 1829, 2982, 3069, 3145, 3187, 3248, 3606, 3737
Zero-point energy: 3.926 eV
Entropy at 298.15 K (vibrations below 60 cm^-1 counted as 60): 463.0 J/(mol K)
Rotational constants (GHz): 1.473, 0.484, 0.375

20
CC(=O)Oc1cc(N)nc(C=O)n1 C7H7N3O3
C 0.587 -1.019 2.215
O 1.100 2.210 -3.857
H 2.506 -1.652 2.863
H 2.491 1.220 -2.769
N 1.105 0.250 -0.954
C 0.505 0.971 -1.897
H -3.500 0.843 -0.387
C 1.443 1.517 -2.935
N -0.787 1.253 -2.010
H -1.705 -0.457 0.749
H 1.376 -2.961 2.559
C 1.469 -1.959 2.974
C -1.069 -0.048 -0.017
H -3.171 1.687 -1.844
C 0.293 -0.242 -0.024
H 1.182 -1.954 4.019
C -1.577 0.737 -1.064
O -0.291 -0.346 2.669
O 0.949 -1.027 0.894
N -2.908 0.978 -1.183